# Conformers, computed (isolated molecules, atoms numbered as in the SMILES, hydrogens last, ±0.004 eV)

## CCOc1ccoc1N(C)[C@@H]1SC[C@@H]1C(=O)NC

conformer: shape, energy above the lowest (eV)
1: C1-C2-O3-C4 66°; C2-O3-C4-C5 51°; O7-C8-N9-C10 -58°; C8-N9-C11-S12 -108°; C13-C14-C15-O16 20°, 0.000
2: C1-C2-O3-C4 -64°; C2-O3-C4-C5 -52°; O7-C8-N9-C10 70°; C8-N9-C11-S12 -88°; C13-C14-C15-O16 33°, 0.003
3: C1-C2-O3-C4 -178°; C2-O3-C4-C5 86°; O7-C8-N9-C10 157°; C8-N9-C11-S12 -87°; C13-C14-C15-O16 33°, 0.015
4: C1-C2-O3-C4 175°; C2-O3-C4-C5 41°; O7-C8-N9-C10 73°; C8-N9-C11-S12 161°; C13-C14-C15-O16 108°, 0.072
5: C1-C2-O3-C4 174°; C2-O3-C4-C5 37°; O7-C8-N9-C10 72°; C8-N9-C11-S12 164°; C13-C14-C15-O16 111°, 0.075

## CCOc1ccsn1

1: C1-C2-O3-C4 -180°; C2-O3-C4-C5 180°, 0.000
2: C1-C2-O3-C4 80°; C2-O3-C4-C5 -179°, 0.019
3: C1-C2-O3-C4 180°; C2-O3-C4-C5 0°, 0.177
4: C1-C2-O3-C4 77°; C2-O3-C4-C5 7°, 0.217

## CCOc1cn([C@@H](C)N2c3nn[nH]c3[C@@H]3CCCC[C@H]32)nc1F

1: C1-C2-O3-C4 74°; C2-O3-C4-C5 8°; C5-N6-C7-C8 160°; N6-C7-N9-C10 73°; C14 on C15 equatorial; N9 on C20 equatorial, 0.000
2: C1-C2-O3-C4 177°; C2-O3-C4-C5 115°; C5-N6-C7-C8 152°; N6-C7-N9-C10 74°; C14 on C15 equatorial; N9 on C20 equatorial, 0.035
3: C1-C2-O3-C4 71°; C2-O3-C4-C5 -119°; C5-N6-C7-C8 156°; N6-C7-N9-C10 77°; C14 on C15 equatorial; N9 on C20 equatorial, 0.037
4: C1-C2-O3-C4 180°; C2-O3-C4-C5 1°; C5-N6-C7-C8 -50°; N6-C7-N9-C10 172°; C14 on C15 equatorial; N9 on C20 equatorial, 0.066